Distorted molecules, computed positions (Å) and forces (meV/Å, ±9). Atoms in the order of the SMILES, hydrogens last

## COCCSCF

Energy above the relaxed shape: 656 meV

{"atoms": ["C", "O", "C", "C", "S", "C", "F", "H", "H", "H", "H", "H", "H", "H", "H", "H"],
 "positions": [[-1.358, -1.639, -1.105], [-0.376, -0.858, -0.387], [-0.938, -0.077, 0.641], [0.03, 0.76, 1.321], [0.771, 2.058, 0.258], [2.019, 1.182, -0.52], [3.154, 0.872, 0.327], [-2.012, -0.991, -1.584], [-1.795, -2.391, -0.39], [-0.72, -2.192, -1.902], [-1.795, 0.63, 0.179], [-1.465, -0.768, 1.378], [0.813, 0.109, 1.711], [-0.341, 1.282, 2.202], [2.394, 1.792, -1.346], [1.63, 0.256, -0.808]],
 "forces": [[3441.0, -2071.0, 723.0], [-21.0, -4.0, -106.0], [-4402.0, -213.0, -1140.0], [1984.0, 638.0, 557.0], [-984.0, 697.0, 1168.0], [2209.0, 200.0, 429.0], [-1023.0, 468.0, -667.0], [-1648.0, 941.0, -698.0], [-20.0, 794.0, -906.0], [-1291.0, 798.0, 1360.0], [1569.0, -1473.0, 873.0], [517.0, 746.0, -622.0], [403.0, 195.0, -98.0], [-436.0, -57.0, -260.0], [-26.0, -256.0, 137.0], [-272.0, -1404.0, -749.0]]}

## C=C[C@H](S/C=C\[N+](=O)[O-])C(=C)C

Energy above the relaxed shape: 293 meV

{"atoms": ["C", "C", "C", "S", "C", "C", "N", "O", "O", "C", "C", "C", "H", "H", "H", "H", "H", "H", "H", "H", "H", "H", "H"],
 "positions": [[-0.285, 2.043, 1.805], [0.459, 0.943, 1.89], [1.075, 0.172, 0.755], [0.745, 0.876, -0.906], [-0.923, 0.474, -1.044], [-1.758, 0.757, -2.053], [-1.336, 1.481, -3.214], [-0.157, 1.829, -3.276], [-2.18, 1.706, -4.073], [0.789, -1.309, 0.79], [-0.237, -1.811, 1.483], [1.747, -2.069, -0.015], [-0.654, 2.52, 2.702], [-0.531, 2.5, 0.857], [0.68, 0.53, 2.868], [2.162, 0.297, 0.815], [-1.335, -0.085, -0.213], [-2.796, 0.474, -2.078], [-0.893, -1.18, 2.067], [-0.433, -2.874, 1.485], [1.416, -3.218, 0.035], [1.736, -1.859, -1.053], [2.737, -2.092, 0.371]],
 "forces": [[-10.0, 21.0, 40.0], [20.0, 40.0, -44.0], [-224.0, 300.0, 217.0], [-16.0, 7.0, 21.0], [6.0, 13.0, -13.0], [0.0, -3.0, 15.0], [-1.0, -19.0, 29.0], [-1.0, 7.0, -10.0], [-3.0, 9.0, -21.0], [-174.0, 1156.0, 295.0], [127.0, -153.0, -114.0], [-1452.0, -4692.0, 341.0], [-6.0, 1.0, -5.0], [-1.0, 0.0, -11.0], [0.0, -5.0, 3.0], [-7.0, -10.0, 7.0], [-3.0, 2.0, -5.0], [3.0, 1.0, -4.0], [30.0, 16.0, -20.0], [9.0, -12.0, -7.0], [695.0, 2244.0, -132.0], [107.0, 635.0, -886.0], [899.0, 444.0, 306.0]]}